Calculated proton affinities of CC(=O)Nc1cncc(F)c1 (gas phase, 298.15 K, ±0.5 kcal/mol):

ion formed,atom,proton affinity (kcal/mol)
CC(=O)Nc1c[nH+]cc(F)c1,N,220.8
CC(=[OH+])Nc1cncc(F)c1,O,203.5